Proton affinities (calculated, gas phase, 298.15 K, ±0.4 kcal/mol)

CC#C[SiH2]OC:

ion formed: atom | proton affinity (kcal/mol)
- CC#C[SiH2][OH+]C: O | 194.4

CC#C[SiH2]OCN:

- CC#C[SiH2]OC[NH3+]: N | 218.7

CC(=O)CO[SiH3]:

- CC(=[OH+])CO[SiH3]: O | 201.3
- CC(=O)C[OH+][SiH3]: O | 196.7

CC(=O)OCO[SiH3]:

- CC(=[OH+])OCO[SiH3]: O | 198.3
- CC(=O)OC[OH+][SiH3]: O | 191.5
- CC(=O)[OH+]CO[SiH3]: O | 177.7

CC(C)CO[SiH3]:

- CC(C)C[OH+][SiH3]: O | 193.2

CCCO[SiH3]:

- CCC[OH+][SiH3]: O | 192.3